# Conformers (computed, isolated molecules, atoms numbered as in the SMILES, hydrogens last, ±0.1 kcal/mol)

## O=C[C@H]1C[C@@H](S)OC1=O

conformer	shape	ΔE (kcal/mol)
1	O1-C2-C3-C4 -1°; C4-C5-S6-H15 33°	0.00
2	O1-C2-C3-C4 16°; C4-C5-S6-H15 177°	0.03
3	O1-C2-C3-C4 10°; C4-C5-S6-H15 -171°	0.43
4	O1-C2-C3-C4 10°; C4-C5-S6-H15 46°	0.79

## O=C[C@H]1C[C@H](c2ccccc2)OC1=O

conformer	shape	ΔE (kcal/mol)
1	O1-C2-C3-C4 2°; C4-C5-C6-C7 94°	0.00
2	O1-C2-C3-C4 10°; C4-C5-C6-C7 69°	0.18
3	O1-C2-C3-C4 10°; C4-C5-C6-C7 -114°	0.19

## C#CC(=O)CC(=O)O

conformer	shape	ΔE (kcal/mol)
1	C2-C3-C5-C6 179°; C3-C5-C6-O7 98°; C5-C6-O8-H12 176°	0.00
2	C2-C3-C5-C6 180°; C3-C5-C6-O7 180°; C5-C6-O8-H12 0°; hydrogen bond O8-H···O4 1.75 Å	0.03
3	C2-C3-C5-C6 -70°; C3-C5-C6-O7 -8°; C5-C6-O8-H12 178°	0.24
4	C2-C3-C5-C6 53°; C3-C5-C6-O7 -130°; C5-C6-O8-H12 180°	0.36
5	C2-C3-C5-C6 -72°; C3-C5-C6-O7 -2°; C5-C6-O8-H12 0°	5.59

## C=CCC(=O)CC(=O)O

conformer	shape	ΔE (kcal/mol)
1	C1-C2-C3-C4 -112°; C2-C3-C4-O5 -94°; C3-C4-C6-C7 -160°; C4-C6-C7-O8 163°; C6-C7-O9-H17 6°; hydrogen bond O9-H···O5 1.75 Å	0.00
2	C1-C2-C3-C4 -128°; C2-C3-C4-O5 -12°; C3-C4-C6-C7 156°; C4-C6-C7-O8 -158°; C6-C7-O9-H17 -8°; hydrogen bond O9-H···O5 1.75 Å	0.15
3	C1-C2-C3-C4 112°; C2-C3-C4-O5 100°; C3-C4-C6-C7 -74°; C4-C6-C7-O8 12°; C6-C7-O9-H17 -180°	0.28
4	C1-C2-C3-C4 -112°; C2-C3-C4-O5 130°; C3-C4-C6-C7 -158°; C4-C6-C7-O8 159°; C6-C7-O9-H17 8°; hydrogen bond O9-H···O5 1.75 Å	0.56
5	C1-C2-C3-C4 -125°; C2-C3-C4-O5 -55°; C3-C4-C6-C7 64°; C4-C6-C7-O8 -1°; C6-C7-O9-H17 -179°	0.92

## CS(=O)(=O)C(=O)CC(=O)O

conformer	shape	ΔE (kcal/mol)
1	C1-S2-C5-O6 -54°; S2-C5-C7-C8 -74°; C5-C7-C8-O9 -12°; C7-C8-O10-H16 180°	0.00
2	C1-S2-C5-O6 35°; S2-C5-C7-C8 80°; C5-C7-C8-O9 19°; C7-C8-O10-H16 -179°	0.09
3	C1-S2-C5-O6 -14°; S2-C5-C7-C8 -80°; C5-C7-C8-O9 153°; C7-C8-O10-H16 180°	0.56
4	C1-S2-C5-O6 -11°; S2-C5-C7-C8 -98°; C5-C7-C8-O9 -119°; C7-C8-O10-H16 -1°; hydrogen bond O10-H···O4 1.82 Å	1.01
5	C1-S2-C5-O6 -1°; S2-C5-C7-C8 168°; C5-C7-C8-O9 -168°; C7-C8-O10-H16 -5°; hydrogen bond O10-H···O6 1.83 Å	2.19

## O=C(O)CC(=O)CC(=O)O

conformer	shape	ΔE (kcal/mol)
1	O1-C2-O3-H11 0°; O1-C2-C4-C5 -4°; C2-C4-C5-O6 141°; C4-C5-C7-C8 -41°; C5-C7-C8-O9 1°	0.00
2	O1-C2-O3-H11 0°; O1-C2-C4-C5 1°; C2-C4-C5-O6 138°; C4-C5-C7-C8 -41°; C5-C7-C8-O9 0°	0.01
3	O1-C2-O3-H11 -1°; O1-C2-C4-C5 -16°; C2-C4-C5-O6 -120°; C4-C5-C7-C8 60°; C5-C7-C8-O9 -17°	0.26
4	O1-C2-O3-H11 174°; O1-C2-C4-C5 -156°; C2-C4-C5-O6 -26°; C4-C5-C7-C8 61°; C5-C7-C8-O9 1°; hydrogen bond O3-H···O6 1.78 Å	1.63